A distorted molecule: computed forces (kJ/mol/nm, ±9) and positions (nm); atoms in the order of the SMILES, hydrogens last

Cc1ccc(C(O)(O)COC(F)(F)F)cc1

Energy above the relaxed shape: 153.6 kJ/mol

atom Fx Fy Fz x y z
C1 -6 -3 -10 -0.0747 -0.1492 -0.4144
C2 46 -14 -3 -0.0585 -0.1133 -0.2695
C3 16 -24 6 -0.1620 -0.0528 -0.1984
C4 -21 29 -213 -0.1483 -0.0217 -0.0637
C5 1297 -110 -950 -0.0299 -0.0517 0.0032
C6 1013 -836 -2761 -0.0107 -0.0151 0.1488
O7 -140 2797 8112 -0.1412 -0.0144 0.1815
O8 -234 146 332 0.0687 -0.1090 0.2168
C9 -282 21 192 0.0647 0.1168 0.1577
O10 -65 -38 22 0.0620 0.1564 0.2957
C11 36 77 34 0.1360 0.2636 0.3260
F12 -4 1 -7 0.1205 0.2900 0.4544
F13 -34 -10 -4 0.2661 0.2443 0.3023
F14 -6 -23 10 0.1002 0.3719 0.2560
C15 -95 0 -209 0.0744 -0.1118 -0.0669
C16 3 -35 3 0.0600 -0.1421 -0.2017
H17 -5 3 0 -0.1502 -0.0870 -0.4621
H18 5 -5 1 0.0189 -0.1370 -0.4686
H19 3 2 -4 -0.1058 -0.2532 -0.4251
H20 -1 1 2 -0.2547 -0.0295 -0.2492
H21 17 8 -165 -0.2294 0.0247 -0.0097
H22 -1527 -1903 -4361 -0.1230 0.0317 0.2965
H23 -14 -19 -18 0.0225 -0.1932 0.2127
H24 7 1 -2 0.0143 0.1919 0.0973
H25 -42 -54 7 0.1675 0.1030 0.1246
H26 15 8 14 0.1666 -0.1353 -0.0156
H27 17 -17 -30 0.1418 -0.1886 -0.2550